Conformers (calculated, gas phase, atoms numbered as in the SMILES, hydrogens last, ±0.4 kJ/mol):

N[C@@H]1CCC[C@@H]2CC[C@H](OC(=O)c3ccccn3)[C@@H]21

| conformer | shape | ΔE (kJ/mol) |
| --- | --- | --- |
| 1 | H20-N1-C2-C3 -62°; C8-C9-O10-C11 80°; C9-O10-C11-O12 1°; O10-C11-C13-C14 179°; N1 on C2 equatorial; C7 on C6 equatorial; C9 on C19 axial | 0.0 |
| 2 | H20-N1-C2-C3 -170°; C8-C9-O10-C11 87°; C9-O10-C11-O12 -2°; O10-C11-C13-C14 -177°; N1 on C2 equatorial; C7 on C6 equatorial; C9 on C19 axial | 3.1 |
| 3 | H20-N1-C2-C3 -162°; C8-C9-O10-C11 76°; C9-O10-C11-O12 5°; O10-C11-C13-C14 -173°; N1 on C2 axial; C7 on C6 axial; C9 on C19 equatorial | 3.9 |
| 4 | H20-N1-C2-C3 -59°; C8-C9-O10-C11 146°; C9-O10-C11-O12 2°; O10-C11-C13-C14 10°; N1 on C2 equatorial; C7 on C6 equatorial; C9 on C19 axial; hydrogen bond N1-H···O12 2.12 Å | 7.8 |
| 5 | H20-N1-C2-C3 -169°; C8-C9-O10-C11 74°; C9-O10-C11-O12 3°; O10-C11-C13-C14 -176°; N1 on C2 axial; C7 on C6 axial; C9 on C19 equatorial | 12.2 |

N[C@@H]1CCC[C@@H]2CC[C@H](OC(=O)c3ccccn3)[C@H]21

| conformer | shape | ΔE (kJ/mol) |
| --- | --- | --- |
| 1 | H20-N1-C2-C3 -171°; C8-C9-O10-C11 139°; C9-O10-C11-O12 3°; O10-C11-C13-C14 -174°; N1 on C2 equatorial; C7 on C6 equatorial; C9 on C19 equatorial; hydrogen bond N1-H···O12 2.13 Å | 0.0 |
| 2 | H20-N1-C2-C3 -73°; C8-C9-O10-C11 75°; C9-O10-C11-O12 -6°; O10-C11-C13-C14 166°; N1 on C2 equatorial; C7 on C6 equatorial; C9 on C19 equatorial | 0.3 |
| 3 | H20-N1-C2-C3 -46°; C8-C9-O10-C11 80°; C9-O10-C11-O12 -4°; O10-C11-C13-C14 178°; N1 on C2 equatorial; C7 on C6 equatorial; C9 on C19 equatorial | 2.0 |
| 4 | H20-N1-C2-C3 177°; C8-C9-O10-C11 74°; C9-O10-C11-O12 -2°; O10-C11-C13-C14 -5°; N1 on C2 equatorial; C7 on C6 equatorial; C9 on C19 equatorial | 4.9 |
| 5 | H20-N1-C2-C3 -176°; C8-C9-O10-C11 137°; C9-O10-C11-O12 3°; O10-C11-C13-C14 13°; N1 on C2 equatorial; C7 on C6 equatorial; C9 on C19 equatorial; hydrogen bond N1-H···O12 2.21 Å | 8.6 |

N[C@@H]1CCC[C@H]2CC[C@@H](OC(=O)c3ccccn3)[C@@H]21

| conformer | shape | ΔE (kJ/mol) |
| --- | --- | --- |
| 1 | H20-N1-C2-C3 -48°; C8-C9-O10-C11 -153°; C9-O10-C11-O12 0°; O10-C11-C13-C14 176°; N1 on C2 axial; C7 on C6 equatorial; C9 on C19 equatorial; hydrogen bond N1-H···O12 2.22 Å | 0.0 |
| 2 | H20-N1-C2-C3 -48°; C8-C9-O10-C11 -152°; C9-O10-C11-O12 1°; O10-C11-C13-C14 4°; N1 on C2 axial; C7 on C6 equatorial; C9 on C19 equatorial; hydrogen bond N1-H···O12 2.21 Å | 4.8 |
| 3 | H20-N1-C2-C3 -168°; C8-C9-O10-C11 -152°; C9-O10-C11-O12 0°; O10-C11-C13-C14 1°; N1 on C2 axial; C7 on C6 equatorial; C9 on C19 equatorial; hydrogen bond N1-H···O12 2.27 Å | 10.3 |
| 4 | H20-N1-C2-C3 39°; C8-C9-O10-C11 -167°; C9-O10-C11-O12 0°; O10-C11-C13-C14 -177°; N1 on C2 axial; C7 on C6 equatorial; C9 on C19 equatorial | 10.8 |
| 5 | H20-N1-C2-C3 -172°; C8-C9-O10-C11 -77°; C9-O10-C11-O12 0°; O10-C11-C13-C14 -9°; N1 on C2 axial; C7 on C6 equatorial; C9 on C19 equatorial | 15.5 |

N[C@@H]1CCC[C@@H]2CC[C@H]21

| conformer | shape | ΔE (kJ/mol) |
| --- | --- | --- |
| 1 | H10-N1-C2-C3 180°; N1 on C2 equatorial; C7 on C6 equatorial; C8 on C9 equatorial | 0.0 |
| 2 | H10-N1-C2-C3 175° | 17.1 |
| 3 | H10-N1-C2-C3 176° | 21.6 |

N[C@@H]1CCC[C@H]2CC[C@@H]21

| conformer | shape | ΔE (kJ/mol) |
| --- | --- | --- |
| 1 | H10-N1-C2-C3 -62°; N1 on C2 axial; C7 on C6 equatorial; C8 on C9 equatorial | 0.0 |
| 2 | H10-N1-C2-C3 -54° | 14.7 |

N[C@@H]1CCC[C@@H]2CCC[C@@]23CSCC[C@H]13

| conformer | shape | ΔE (kJ/mol) |
| --- | --- | --- |
| 1 | H16-N1-C2-C3 -53°; C9 on C10 axial; C6 on C10 equatorial; C2 on C15 equatorial | 0.0 |
| 2 | H16-N1-C2-C3 -171°; C9 on C10 axial; C6 on C10 equatorial; C2 on C15 equatorial | 4.6 |
| 3 | H16-N1-C2-C3 71° | 21.6 |
| 4 | H16-N1-C2-C3 -168° | 24.9 |
| 5 | H16-N1-C2-C3 57° | 28.7 |